Geometry, calculated (isolated molecules, Å, at the energy minimum):

N[C@@H]1CC(=O)N(C(F)(F)F)C1, C5H7F3N2O:

Rotational constants (GHz): 1.837, 0.886, 0.730

18
N[C@@H]1CC(=O)N(C(F)(F)F)C1
N -0.888 -2.106 -0.206
C -0.724 -0.855 -0.929
C 0.738 -0.682 -1.327
C 1.360 0.116 -0.199
O 2.526 0.321 0.007
N 0.299 0.603 0.573
C 0.492 1.632 1.515
F 1.434 1.325 2.389
F 0.829 2.796 0.946
F -0.648 1.841 2.179
C -0.989 0.409 -0.092
H -1.840 -2.210 0.120
H -0.291 -2.127 0.613
H -1.383 -0.878 -1.794
H 0.843 -0.086 -2.234
H 1.258 -1.625 -1.471
H -1.236 1.266 -0.725
H -1.781 0.261 0.635

O=C(NCF)Nc1ccco1, C6H7FN2O2:

Rotational constants (GHz): 2.208, 0.627, 0.551

18
O=C(NCF)Nc1ccco1
O -2.219 1.597 1.089
C -1.282 0.963 0.660
N -0.201 1.529 0.022
C -0.012 2.927 0.077
F 0.691 3.298 1.219
N -1.230 -0.417 0.772
C -0.296 -1.229 0.151
C 0.953 -1.622 0.511
C 1.447 -2.423 -0.566
C 0.457 -2.459 -1.490
O -0.614 -1.730 -1.081
H 0.596 0.945 -0.163
H 0.579 3.255 -0.773
H -0.980 3.413 0.114
H -2.092 -0.819 1.102
H 1.441 -1.374 1.437
H 2.401 -2.913 -0.636
H 0.359 -2.941 -2.445

CN(C)[C@@H]1CO[C@@H]2CC[C@@](N)(CO)N[C@H]12, C10H21N3O2:

Rotational constants (GHz): 0.863, 0.494, 0.379

36
CN(C)[C@@H]1CO[C@@H]2CC[C@@](N)(CO)N[C@H]12
C 2.692 -1.165 -0.843
N 1.542 -0.814 -1.661
C 1.716 -1.349 -3.001
C 0.321 -1.315 -1.061
C -0.943 -1.024 -1.875
O -2.018 -0.977 -0.937
C -1.494 -1.090 0.387
C -2.319 -0.265 1.353
C -2.066 1.230 1.187
C -0.576 1.565 1.167
N -0.296 2.958 0.820
C 0.080 1.350 2.537
O 1.464 1.619 2.479
N 0.030 0.786 0.103
C -0.043 -0.654 0.267
H 3.597 -0.786 -1.314
H 2.796 -2.255 -0.721
H 2.610 -0.716 0.146
H 2.644 -0.968 -3.422
H 1.760 -2.449 -3.007
H 0.897 -1.032 -3.643
H 0.397 -2.404 -0.886
H -0.848 -0.055 -2.367
H -1.157 -1.796 -2.614
H -1.522 -2.143 0.695
H -3.373 -0.494 1.197
H -2.071 -0.584 2.368
H -2.481 1.565 0.236
H -2.558 1.789 1.987
H -0.868 3.579 1.381
H -0.546 3.105 -0.150
H -0.418 1.994 3.273
H -0.030 0.320 2.872
H 1.535 2.440 1.977
H 0.992 1.071 -0.036
H 0.552 -1.038 1.105